Effects of one substituent, calculated (isolated molecules, 298.15 K, ±0.8 kcal/mol)

**Addition of methanol to the carbonyl group with CO**

| substituent | molecule | product | reaction enthalpy (kcal/mol) |
| --- | --- | --- | --- |
| fluoro | O=C(CCc1ccccc1)c1cccc(F)c1 | COC(O)(CCc1ccccc1)c1cccc(F)c1 | -8.6 |
| bromo | O=C(CCc1ccccc1)c1cccc(Br)c1 | COC(O)(CCc1ccccc1)c1cccc(Br)c1 | -8.2 |
| H | O=C(CCc1ccccc1)c1ccccc1 | COC(O)(CCc1ccccc1)c1ccccc1 | -8.0 |
| mercapto | O=C(CCc1ccccc1)c1cccc(S)c1 | COC(O)(CCc1ccccc1)c1cccc(S)c1 | -7.8 |
| ethynyl | C#Cc1cccc(C(=O)CCc2ccccc2)c1 | C#Cc1cccc(C(O)(CCc2ccccc2)OC)c1 | -7.5 |
| amino | Nc1cccc(C(=O)CCc2ccccc2)c1 | COC(O)(CCc1ccccc1)c1cccc(N)c1 | -6.6 |
| hydroxymethyl | O=C(CCc1ccccc1)c1cccc(CO)c1 | COC(O)(CCc1ccccc1)c1cccc(CO)c1 | -5.9 |
| hydroxy | O=C(CCc1ccccc1)c1cccc(O)c1 | COC(O)(CCc1ccccc1)c1cccc(O)c1 | -5.5 |

**Bond dissociation enthalpy**

| substituent | molecule | product | bond dissociation enthalpy (kcal/mol) |
| --- | --- | --- | --- |
| tert-butyl | CC(=O)Oc1ccc(C(C)(C)C)nn1 | CC(=O)Oc1[c]cc(C(C)(C)C)nn1 + [H] | 112.1 |
| aminomethyl | CC(=O)Oc1ccc(CN)nn1 | CC(=O)Oc1[c]cc(CN)nn1 + [H] | 112.4 |
| vinyl | C=Cc1ccc(OC(C)=O)nn1 | C=Cc1c[c]c(OC(C)=O)nn1 + [H] | 112.5 |
| H | CC(=O)Oc1cccnn1 | CC(=O)Oc1[c]ccnn1 + [H] | 112.5 |
| bromo | CC(=O)Oc1ccc(Br)nn1 | CC(=O)Oc1[c]cc(Br)nn1 + [H] | 112.7 |
| chloro | CC(=O)Oc1ccc(Cl)nn1 | CC(=O)Oc1[c]cc(Cl)nn1 + [H] | 112.9 |
| hydroxy | CC(=O)Oc1ccc(O)nn1 | CC(=O)Oc1[c]cc(O)nn1 + [H] | 113.3 |
| nitro | CC(=O)Oc1ccc([N+](=O)[O-])nn1 | CC(=O)Oc1[c]cc([N+](=O)[O-])nn1 + [H] | 113.3 |

**Hydrolysis of the C(=O)-O bond with O**

| substituent | molecule | product | reaction enthalpy (kcal/mol) |
| --- | --- | --- | --- |
| methylthio | CSCOC(=O)c1cccc(SC)c1 | CSCO + CSc1cccc(C(=O)O)c1 | 1.7 |
| carbamoyl | CSCOC(=O)c1cccc(C(N)=O)c1 | CSCO + NC(=O)c1cccc(C(=O)O)c1 | 1.7 |
| acetyl | CSCOC(=O)c1cccc(C(C)=O)c1 | CC(=O)c1cccc(C(=O)O)c1 + CSCO | 2.0 |
| aminomethyl | CSCOC(=O)c1cccc(CN)c1 | CSCO + NCc1cccc(C(=O)O)c1 | 2.0 |
| methyl | CSCOC(=O)c1cccc(C)c1 | CSCO + Cc1cccc(C(=O)O)c1 | 2.1 |
| ethynyl | C#Cc1cccc(C(=O)OCSC)c1 | C#Cc1cccc(C(=O)O)c1 + CSCO | 2.1 |
| fluoro | CSCOC(=O)c1cccc(F)c1 | CSCO + O=C(O)c1cccc(F)c1 | 2.2 |
| formyl | CSCOC(=O)c1cccc(C=O)c1 | CSCO + O=Cc1cccc(C(=O)O)c1 | 2.2 |